Geometry and vibrations (calculated, isolated molecules, Å, at the energy minimum):

CS[C@H]1NCC[C@H](CC(=O)[C@@H]2CCC[C@H]3SCC[C@H]32)C[C@H]1F, C17H28FNOS2

50
CS[C@H]1NCC[C@H](CC(=O)[C@@H]2CCC[C@H]3SCC[C@H]32)C[C@H]1F
H 3.337 -2.446 -0.546
C 4.258 -1.980 -0.200
C -3.909 1.039 -0.848
C 4.200 -0.456 -0.316
H 1.862 -1.310 0.700
H -0.897 2.741 -0.555
H 1.594 -0.667 4.344
H 3.656 0.525 3.802
H -1.094 -0.532 -3.201
C 2.014 -0.252 0.935
H -6.657 0.206 -0.578
C -2.901 2.203 -0.996
S 4.479 -2.347 1.573
F -2.910 2.724 -2.292
H 1.931 -1.896 3.132
H -4.468 1.230 0.070
C 1.378 0.009 2.307
C 2.059 -0.839 3.373
H 3.620 1.151 1.017
C 4.244 -0.607 2.100
C -0.777 0.845 -1.586
C 3.509 0.067 0.941
H 4.045 -1.143 4.176
O 1.593 1.728 -0.333
C 3.542 -0.504 3.449
H 5.214 -0.057 -0.358
H -2.159 -1.771 -1.458
H -3.430 -1.204 -2.548
H -3.248 3.021 -0.364
H -0.455 -0.657 -0.055
H -2.268 0.758 -3.133
H 0.308 -0.208 2.270
H 1.485 1.071 2.546
C -2.677 -0.880 -1.819
H -0.132 1.444 -2.230
C 1.278 0.580 -0.099
C -6.292 -0.075 -1.565
H -3.921 -0.874 -0.198
H -1.531 1.399 0.380
N -3.276 -0.243 -0.651
C -1.707 0.060 -2.516
S -5.140 1.151 -2.207
H -7.134 -0.110 -2.253
H 5.237 -0.162 2.185
H 0.570 -0.851 -1.459
C 0.122 -0.097 -0.798
H 3.686 -0.147 -1.228
H 5.088 -2.402 -0.763
C -1.485 1.827 -0.623
H -5.840 -1.065 -1.526

Vibrational wavenumbers, cm⁻¹: 13, 20, 29, 51, 65, 81, 92, 113, 125, 152, 168, 176, 185, 195, 221, 232, 249, 263, 281, 312, 330, 337, 355, 382, 386, 408, 432, 458, 491, 499, 518, 573, 590, 623, 636, 684, 698, 708, 710, 736, 745, 782, 824, 842, 845, 861, 865, 874, 892, 904, 916, 927, 939, 953, 966, 975, 980, 983, 1006, 1020, 1040, 1050, 1057, 1068, 1070, 1084, 1102, 1106, 1123, 1135, 1145, 1172, 1184, 1186, 1199, 1227, 1238, 1245, 1252, 1260, 1264, 1277, 1292, 1297, 1302, 1318, 1322, 1331, 1335, 1347, 1354, 1360, 1366, 1368, 1375, 1383, 1386, 1395, 1402, 1406, 1412, 1420, 1428, 1451, 1478, 1480, 1486, 1492, 1492, 1493, 1502, 1503, 1509, 1509, 1516, 1762, 2989, 2999, 3020, 3020, 3033, 3034, 3040, 3042, 3046, 3047, 3049, 3051, 3052, 3061, 3062, 3065, 3066, 3071, 3075, 3077, 3090, 3094, 3108, 3114, 3121, 3122, 3141, 3551
Zero-point energy: 274.0 kcal/mol
Entropy at 298.15 K (vibrations below 60 cm^-1 counted as 60): 647.3 J/(mol K)
Rotational constants (GHz): 0.610, 0.092, 0.091

CS[C@H]1NCC[C@H](CC(=O)[C@@H]2CCC[C@H]3SCC[C@@H]32)C[C@H]1F, C17H28FNOS2

50
CS[C@H]1NCC[C@H](CC(=O)[C@@H]2CCC[C@H]3SCC[C@@H]32)C[C@H]1F
H -5.263 0.860 -0.939
C 1.577 0.683 0.614
C 1.134 -0.057 1.881
H 0.720 -1.025 1.598
C -3.569 -0.166 -1.762
C 5.004 -3.197 2.958
O -0.846 -0.488 -0.405
H -3.609 2.573 0.150
H 5.938 -3.698 3.199
C 3.646 -1.492 1.310
H -1.234 -0.006 -3.092
H 0.783 2.036 -0.883
C -2.946 1.731 0.366
H 1.953 -1.010 3.625
H -2.390 1.994 1.269
C -2.755 1.089 -2.047
H 0.107 2.269 0.705
H -5.153 -0.828 -0.448
F 4.472 0.220 -0.090
H -3.147 -0.344 0.918
C -3.792 0.483 0.610
H -2.895 -0.970 -1.472
H -1.582 2.582 -1.056
H 2.301 0.247 -1.374
H 2.347 1.410 0.890
C 0.437 1.494 0.004
H -2.553 -0.430 -5.037
C -1.978 1.588 -0.829
H 4.197 -3.928 2.951
H 2.365 0.686 3.490
H 1.501 -1.104 -0.587
C 2.253 -0.234 2.915
H -1.433 1.645 -3.697
C 2.186 -0.271 -0.419
C -2.990 0.265 -4.325
C 3.546 -0.831 -0.066
C -4.566 0.071 -0.644
H 4.108 0.271 2.167
H -3.441 1.090 -4.873
S 5.204 -2.439 1.341
H 2.828 -2.210 1.411
C -1.965 0.775 -3.308
H 0.318 0.485 2.368
H -4.483 0.675 1.431
H 3.863 -1.537 -0.836
N 3.581 -0.556 2.405
H 4.804 -2.421 3.692
C -0.797 0.725 -0.420
S -4.308 -0.584 -3.372
H -3.477 1.879 -2.292

Vibrational wavenumbers, cm⁻¹: 1, 22, 30, 69, 81, 87, 94, 109, 121, 126, 146, 154, 165, 184, 207, 225, 232, 267, 287, 292, 310, 316, 334, 348, 356, 401, 416, 436, 451, 502, 522, 539, 559, 596, 643, 684, 702, 715, 739, 749, 781, 802, 810, 832, 848, 849, 857, 870, 890, 896, 923, 933, 955, 968, 976, 979, 986, 990, 999, 1034, 1043, 1052, 1064, 1073, 1086, 1090, 1102, 1106, 1118, 1136, 1159, 1162, 1185, 1195, 1196, 1206, 1231, 1238, 1249, 1263, 1273, 1282, 1296, 1299, 1299, 1311, 1318, 1328, 1335, 1344, 1363, 1365, 1371, 1376, 1382, 1384, 1386, 1391, 1395, 1401, 1406, 1422, 1434, 1449, 1472, 1482, 1488, 1491, 1492, 1496, 1498, 1502, 1507, 1508, 1516, 1759, 2986, 3005, 3018, 3020, 3020, 3026, 3029, 3036, 3036, 3040, 3041, 3042, 3046, 3047, 3066, 3068, 3070, 3072, 3081, 3089, 3092, 3093, 3099, 3099, 3129, 3131, 3151, 3562
Zero-point energy: 273.6 kcal/mol
Entropy at 298.15 K (vibrations below 60 cm^-1 counted as 60): 654.9 J/(mol K)
Rotational constants (GHz): 0.525, 0.093, 0.089

CC(=O)N[C@H]1C[C@H](S(C)(=O)=O)CC[C@H]1C#N, C10H16N2O3S

32
CC(=O)N[C@H]1C[C@H](S(C)(=O)=O)CC[C@H]1C#N
S 0.237 -0.223 2.982
H 2.347 1.202 -3.776
C 2.001 -0.172 2.916
H -3.401 0.343 -0.159
O -0.159 -1.547 3.373
H 0.146 0.994 1.000
H 2.377 -1.008 2.334
C -1.809 0.118 1.282
C -0.284 0.033 1.292
C -2.312 0.342 -0.139
H 2.318 0.780 2.499
C -2.263 -0.505 -2.452
H 0.049 -1.726 -1.653
H 1.311 2.329 -2.883
H -1.986 1.319 -0.500
N 0.321 0.340 -1.645
N -2.593 -0.245 -3.530
C -0.260 -0.862 -1.060
C -1.793 -0.751 -1.086
C 2.083 1.569 -2.786
H -2.145 0.926 1.930
H 2.974 2.007 -2.344
H -2.215 -0.815 1.680
H -0.188 -2.033 0.736
O -0.205 0.909 3.744
H 2.326 -0.256 3.950
C 0.209 -1.080 0.379
C 1.654 0.394 -1.945
O 2.440 -0.449 -1.551
H -0.284 0.930 -2.192
H 1.293 -1.148 0.366
H -2.189 -1.716 -0.764

Vibrational wavenumbers, cm⁻¹: 29, 38, 42, 56, 74, 108, 119, 156, 177, 196, 199, 228, 247, 264, 307, 322, 360, 378, 436, 447, 467, 477, 505, 524, 557, 574, 619, 642, 677, 770, 783, 831, 884, 908, 923, 945, 968, 978, 986, 1013, 1038, 1056, 1060, 1070, 1096, 1131, 1157, 1177, 1204, 1232, 1255, 1282, 1288, 1313, 1327, 1340, 1351, 1355, 1370, 1373, 1394, 1400, 1405, 1411, 1459, 1466, 1480, 1494, 1496, 1498, 1510, 1542, 1753, 2288, 3043, 3046, 3049, 3056, 3059, 3063, 3065, 3066, 3104, 3117, 3140, 3141, 3156, 3168, 3182, 3607
Zero-point energy: 164.9 kcal/mol
Entropy at 298.15 K (vibrations below 60 cm^-1 counted as 60): 553.0 J/(mol K)
Rotational constants (GHz): 0.692, 0.331, 0.254

CC(=O)N[C@H]1C[C@@H](S(C)(=O)=O)CC[C@H]1C#N, C10H16N2O3S

32
CC(=O)N[C@H]1C[C@@H](S(C)(=O)=O)CC[C@H]1C#N
H 1.456 1.143 -0.548
H 0.317 0.917 1.651
O 1.081 -0.488 3.564
H -2.809 1.287 -0.981
H -0.689 2.301 -0.276
C -2.127 0.148 0.729
H 2.568 -2.844 3.269
H 3.607 -1.991 2.116
H -3.054 -0.411 0.845
H 2.045 -1.213 0.666
H -2.003 -0.229 -1.378
C 0.380 0.064 0.973
C -1.980 0.635 -0.709
O 0.844 2.647 -2.584
C 0.547 0.551 -0.460
C -0.508 0.690 -3.618
C -0.936 -0.721 1.147
H -2.172 1.000 1.410
C -0.661 1.384 -0.874
O -1.625 2.874 -2.777
S -0.467 2.070 -2.514
H 0.644 -0.319 -1.118
H 3.506 -1.456 3.808
H -1.020 -1.006 2.196
H -1.480 0.210 -3.576
H -0.345 1.122 -4.604
N 1.532 -0.711 1.368
C -0.876 -1.945 0.342
C 2.948 -1.868 2.972
H 0.294 -0.002 -3.380
N -0.796 -2.874 -0.343
C 1.778 -0.965 2.685

Vibrational wavenumbers, cm⁻¹: 30, 38, 47, 59, 68, 83, 141, 154, 158, 196, 209, 233, 256, 288, 303, 323, 351, 393, 401, 424, 440, 456, 483, 522, 536, 608, 616, 673, 678, 720, 814, 817, 886, 889, 933, 957, 968, 970, 978, 1003, 1018, 1061, 1074, 1101, 1119, 1150, 1154, 1168, 1186, 1227, 1255, 1284, 1289, 1312, 1316, 1343, 1354, 1356, 1371, 1377, 1388, 1401, 1411, 1413, 1461, 1464, 1478, 1494, 1496, 1498, 1510, 1544, 1745, 2284, 3023, 3033, 3046, 3053, 3058, 3066, 3070, 3090, 3108, 3115, 3117, 3138, 3159, 3167, 3182, 3642
Zero-point energy: 164.8 kcal/mol
Entropy at 298.15 K (vibrations below 60 cm^-1 counted as 60): 555.7 J/(mol K)
Rotational constants (GHz): 0.876, 0.266, 0.246

CNc1cnnc(OC)c1, C6H9N3O

19
CNc1cnnc(OC)c1
H 0.627 -0.067 -4.078
H 1.607 -1.306 -2.418
H -0.604 1.223 3.606
H -1.810 -0.048 3.378
N 1.083 -0.508 -2.109
H -0.833 0.989 -0.816
H -0.798 -0.214 -3.034
C -0.386 0.241 1.151
C -1.520 0.958 3.084
C 0.236 0.137 -3.085
N 1.244 -1.336 1.424
H -2.309 1.667 3.307
C -0.215 0.320 -0.239
N 0.297 -0.542 1.961
H 2.249 -1.971 -0.221
C 1.468 -1.309 0.133
C 0.760 -0.486 -0.781
H 0.240 1.216 -2.935
O -1.336 1.037 1.670

Vibrational wavenumbers, cm⁻¹: 90, 114, 168, 184, 192, 247, 254, 268, 356, 449, 462, 471, 590, 628, 670, 751, 760, 853, 892, 961, 1012, 1069, 1094, 1123, 1157, 1185, 1189, 1215, 1254, 1280, 1374, 1414, 1455, 1470, 1492, 1496, 1510, 1513, 1519, 1548, 1607, 1656, 3014, 3060, 3087, 3141, 3148, 3164, 3169, 3226, 3647
Zero-point energy: 96.7 kcal/mol
Entropy at 298.15 K (vibrations below 60 cm^-1 counted as 60): 399.4 J/(mol K)
Rotational constants (GHz): 2.761, 0.888, 0.678

O=[N+]([O-])[C@]12CCN[C@H]1c1nsnc1S2, C6H6N4O2S2

20
O=[N+]([O-])[C@]12CCN[C@H]1c1nsnc1S2
H 2.567 0.049 0.026
N 0.502 1.073 -1.246
N 1.022 0.048 2.105
S -3.949 0.177 -0.352
H 1.920 -0.048 -2.325
S -0.552 -1.736 0.893
C 0.562 -0.286 0.703
C -0.185 0.909 0.041
N -3.195 -1.151 0.258
C -1.934 -0.812 0.366
H 2.046 -1.635 -0.161
O 0.338 0.820 2.754
C 1.729 -0.599 -0.225
O 2.026 -0.521 2.498
C -1.623 0.507 -0.047
H -0.080 1.802 0.653
N -2.662 1.183 -0.477
C 1.150 -0.199 -1.573
H 0.455 -0.968 -1.931
H -0.139 1.388 -1.960

Vibrational wavenumbers, cm⁻¹: 27, 48, 119, 171, 192, 225, 226, 284, 345, 367, 407, 440, 507, 521, 548, 582, 634, 664, 731, 751, 784, 801, 812, 824, 868, 898, 939, 964, 1023, 1025, 1098, 1126, 1154, 1174, 1220, 1235, 1277, 1324, 1337, 1362, 1374, 1387, 1420, 1448, 1485, 1529, 1551, 1610, 2994, 3085, 3099, 3115, 3154, 3549
Zero-point energy: 85.5 kcal/mol
Entropy at 298.15 K (vibrations below 60 cm^-1 counted as 60): 441.8 J/(mol K)
Rotational constants (GHz): 1.041, 0.456, 0.409